**Electron affinities of radicals (computed, isolated molecules, 298.15 K, ±0.6 kcal/mol)**

| radical | anion | electron affinity (kcal/mol) |
| --- | --- | --- |
| [CH2]C(=O)OC1=CC(c2ccc(C)cc2)C1 | [CH2-]C(=O)OC1=CC(c2ccc(C)cc2)C1 | 50.9 |